**Geometry, calculated (gas phase, Å, at the energy minimum)**

39
C12H21N5S
C -0.746 1.560 -0.426
H -0.756 -4.606 -0.395
C -0.736 -0.356 1.160
C -0.134 2.903 -0.781
H -0.739 -2.840 1.327
C -0.149 1.016 0.873
N 1.739 -1.969 -2.110
C -0.982 -2.593 0.290
H 1.330 3.250 1.579
H 0.934 2.761 -0.978
C 0.245 3.360 1.672
H -2.079 -2.657 0.197
H 0.068 1.610 2.937
H -1.438 2.120 2.190
H -1.823 1.703 -0.257
H -0.555 -3.420 -1.668
C -0.363 2.003 2.013
C 1.893 -2.475 -0.911
C 1.185 -3.706 -0.443
H 0.066 4.070 2.480
H -0.272 -0.790 2.049
H -1.817 -0.252 1.371
S 3.001 -1.568 -0.004
H -0.925 -1.364 -2.009
N 2.477 -0.845 -2.274
H -0.585 3.272 -1.702
H -1.384 4.104 0.486
H 1.575 -4.547 -1.017
C -0.317 3.900 0.360
C -0.332 -3.626 -0.622
N -0.622 0.618 -1.530
H 0.158 4.849 0.108
H -2.205 -0.610 -1.033
C -1.114 -0.687 -1.179
H 0.929 0.890 0.712
H 1.429 -3.889 0.604
N -0.501 -1.246 0.032
H 0.347 0.550 -1.823
N 3.196 -0.492 -1.276
SMILES: C1CC[C@H]2NCN(CCCc3nnns3)C[C@@H]2C1

28
C11H12N2O3
C -0.810 1.614 -0.411
C 1.026 1.129 -1.916
H -0.905 0.218 -2.036
N -1.733 -0.792 1.170
H 3.559 1.532 -2.215
H 3.775 2.618 -0.975
H -0.101 -5.071 1.516
C -0.483 -4.684 0.575
H -2.733 2.274 0.319
C -0.514 -1.091 1.339
H 0.258 -0.381 1.635
O -2.425 0.969 2.460
C -0.010 -2.488 1.146
C -2.138 0.544 1.368
H -2.774 0.790 -0.656
C 0.019 2.512 0.262
H 1.412 0.590 -2.772
C -0.284 0.926 -1.502
C 1.328 2.721 -0.144
H -0.366 3.052 1.118
N 3.147 2.282 -1.686
O -0.947 -3.339 0.747
O 1.146 -2.769 1.345
H 1.951 3.431 0.386
C -2.208 1.349 0.088
C 1.851 2.028 -1.239
H -1.348 -5.248 0.249
H 0.306 -4.717 -0.172
SMILES: COC(=O)/C=N/C(=O)Cc1ccc(N)cc1